Acidities of Cc1ccc(C=CCC(=O)O)cc1, computed (gas phase, 298.15 K, machine-learned potential, ±0.6 kcal/mol)

ion formed: atom, deprotonation enthalpy (kcal/mol)
- Cc1ccc(C=CCC(=O)[O-])cc1: O, 340.5
- Cc1ccc(C=C[CH-]C(=O)O)cc1: C, 347.3